Calculated positions (Å) and forces (kcal/mol/Å, ±0.2), distorted molecules. Atoms in the order of the SMILES, hydrogens last

**CC(=O)C[C@H]1N[C@H]1c1ccco1**

Energy above the relaxed shape: 8.6 kcal/mol

atom x y z Fx Fy Fz
C1 -3.482 0.563 -0.259 -0.8 8.2 -51.7
C2 -2.436 -0.195 -1.076 3.9 0.9 27.9
O3 -2.569 -0.590 -2.201 -14.5 2.5 -18.3
C4 -1.176 -0.506 -0.330 29.6 25.8 48.0
C5 -0.049 -0.940 -1.172 -2.6 -24.9 -50.7
N6 0.721 0.151 -1.810 14.6 -11.9 -28.9
C7 1.389 -0.756 -0.871 -10.0 6.0 16.6
C8 1.836 -0.167 0.389 -7.0 20.3 -11.9
C9 1.882 1.123 0.813 -21.3 39.8 -51.3
C10 2.365 1.149 2.126 11.1 -20.1 10.8
C11 2.592 -0.167 2.391 10.8 -7.7 31.8
O12 2.268 -0.991 1.360 2.9 7.5 9.2
H13 -4.417 0.537 -0.844 6.1 1.2 12.0
H14 -3.584 0.132 0.703 -3.7 -8.7 21.0
H15 -3.155 1.606 -0.165 -1.2 -5.6 1.8
H16 -1.356 -1.274 0.434 -7.9 1.0 -2.7
H17 -0.812 0.388 0.284 -15.7 -21.0 -18.0
H18 -0.283 -1.792 -1.863 5.3 18.1 19.3
H19 1.015 -0.136 -2.778 -13.0 10.9 29.1
H20 2.052 -1.497 -1.245 9.0 -12.7 -10.1
H21 1.598 1.998 0.178 6.6 -25.2 16.4
H22 2.581 2.002 2.752 -2.4 -5.6 -0.8
H23 2.973 -0.676 3.258 0.2 1.0 0.5

**C=C[C@H](O/C=C\c1ccccc1)[N+](=O)[O-]**

Energy above the relaxed shape: 11.6 kcal/mol

atom x y z Fx Fy Fz
C1 3.121 -1.136 0.107 4.1 13.2 10.4
C2 2.787 -1.734 -1.031 -13.8 15.6 0.3
C3 1.509 -1.429 -1.777 6.9 18.2 19.1
O4 0.744 -0.573 -1.019 -17.8 18.0 10.1
C5 -0.314 0.078 -1.653 62.9 -72.9 -86.8
C6 -1.247 0.801 -1.147 -16.9 20.1 75.2
C7 -1.386 1.094 0.304 -25.0 32.3 -18.1
C8 -2.272 2.177 0.623 8.9 -7.2 -27.5
C9 -2.434 2.586 1.921 -22.4 12.2 16.3
C10 -1.777 1.895 2.951 -13.4 33.1 20.6
C11 -0.918 0.879 2.643 21.9 -38.4 17.8
C12 -0.717 0.444 1.333 -32.9 40.8 2.3
N13 0.797 -2.741 -1.958 -16.6 -20.6 -22.3
O14 1.329 -3.478 -2.796 -7.5 6.6 15.3
O15 -0.238 -2.967 -1.346 18.3 3.4 -6.0
H16 4.080 -1.341 0.583 -7.7 -2.0 -4.0
H17 2.500 -0.363 0.578 4.8 -11.8 -7.6
H18 3.412 -2.440 -1.511 11.9 -13.9 -6.7
H19 1.707 -1.041 -2.786 -3.7 -6.5 3.5
H20 -0.312 -0.188 -2.751 -2.0 14.5 25.9
H21 -1.934 1.239 -1.817 -15.3 7.8 -12.7
H22 -2.808 2.710 -0.198 12.3 -13.3 16.9
H23 -3.151 3.410 2.147 18.5 -17.7 -2.8
H24 -1.932 2.231 3.999 4.4 -9.9 -20.3
H25 -0.405 0.307 3.447 -10.0 14.6 -13.3
H26 -0.116 -0.360 1.105 29.9 -36.2 -5.7

**N#C[C@H](O)CC(=O)CCCl**

Energy above the relaxed shape: 94.8 kcal/mol

atom x y z Fx Fy Fz
N1 0.462 1.264 3.055 -60.1 86.1 -155.6
C2 0.075 1.798 1.985 121.0 -154.6 365.1
C3 -0.191 2.114 0.770 -86.2 137.4 -128.3
O4 -1.550 2.338 0.608 -74.3 -8.2 -2.3
C5 0.310 1.313 -0.240 114.9 -87.9 -36.2
C6 -0.135 -0.042 -0.161 -140.2 -153.0 67.4
O7 -1.314 -0.310 0.424 117.3 26.5 -59.3
C8 0.627 -1.351 -0.747 -57.9 89.8 -60.8
C9 -0.101 -2.729 -0.731 -31.2 147.6 -145.2
Cl10 0.931 -3.735 -1.627 16.0 -37.2 -33.0
H11 0.178 3.107 0.565 13.7 16.2 3.6
H12 -2.080 1.502 0.751 31.1 23.2 -4.9
H13 1.424 1.210 -0.172 -12.1 10.9 -1.6
H14 0.131 1.572 -1.218 -14.5 33.8 -50.8
H15 0.694 -0.919 -1.900 0.2 -36.6 54.7
H16 1.621 -1.331 -0.423 34.3 -7.2 15.9
H17 -0.194 -3.120 0.120 -18.8 -62.3 160.5
H18 -1.164 -2.488 -1.163 46.8 -24.4 10.6

**C=C[C@H](OC(=O)CC(C)C)c1ccc(F)cc1**

Energy above the relaxed shape: 8.8 kcal/mol

atom x y z Fx Fy Fz
C1 -1.602 -3.193 1.069 -0.1 0.0 -0.1
C2 -2.214 -2.256 0.350 -1.2 0.8 0.6
C3 -1.536 -1.240 -0.515 -0.4 2.6 -3.1
O4 -0.114 -1.447 -0.418 -1.0 0.5 0.6
C5 0.619 -0.943 -1.435 0.9 -0.4 0.3
O6 0.137 -0.485 -2.439 -0.5 0.5 -0.7
C7 2.084 -1.002 -1.112 0.3 0.0 -0.5
C8 2.435 -0.123 0.095 0.5 0.1 -0.2
C9 3.932 -0.199 0.368 -0.3 0.2 0.1
C10 1.994 1.318 -0.127 -0.2 0.4 0.2
C11 -1.855 0.178 -0.102 13.4 -21.6 49.8
C12 -2.223 1.152 -0.947 -14.1 -43.4 -149.5
C13 -2.473 2.443 -0.681 -4.6 44.5 33.3
C14 -2.315 2.792 0.647 -1.7 9.6 4.3
F15 -2.537 4.066 1.012 0.3 0.3 1.7
C16 -1.936 1.879 1.616 0.2 0.2 0.7
C17 -1.711 0.565 1.232 3.1 -5.9 8.3
H18 -0.527 -3.288 1.071 0.1 0.1 0.0
H19 -2.176 -3.886 1.666 0.1 -0.1 -0.1
H20 -3.296 -2.175 0.365 0.7 -0.1 -0.2
H21 -1.834 -1.379 -1.554 -0.3 0.4 -0.6
H22 2.358 -2.038 -0.903 -0.1 0.1 0.0
H23 2.627 -0.668 -1.996 -0.2 -0.2 0.4
H24 1.900 -0.521 0.959 -0.3 -0.2 0.4
H25 4.496 0.195 -0.479 0.0 -0.1 0.0
H26 4.254 -1.226 0.540 0.0 0.0 0.0
H27 4.193 0.391 1.246 0.1 -0.1 -0.1
H28 2.480 1.735 -1.011 0.0 -0.1 -0.2
H29 0.915 1.398 -0.268 0.2 -0.1 -0.1
H30 2.264 1.937 0.729 0.0 -0.1 0.0
H31 -2.318 0.830 -2.087 4.5 15.7 55.7
H32 -2.767 3.191 -1.401 0.7 -4.2 -2.2
H33 -1.826 2.200 2.641 -0.1 0.0 -0.3
H34 -1.416 -0.169 1.969 0.1 0.4 1.7